Calculated isomers of C12H20O3 (isolated molecules, 298.15 K, from a machine-learned potential, ±0.03 eV):

isomer,enthalpy above the lowest of these (eV)
C=C[C@H](OC/C=C/CC(=O)O)C(C)(C)C,0.000
C=C[C@H](CC(=O)O)OC/C=C/C(C)(C)C,0.029